Calculated positions (Å), a relaxed molecule. Atoms in the order of the SMILES, hydrogens last

O=C(CCl)C(=O)CCO

Bonds of each atom but hydrogen, with their lengths:
O1: C2 1.207
C2: O1 1.207, C3 1.508, C5 1.534
C3: C2 1.508, Cl4 1.782, H10 1.085, H11 1.083
Cl4: C3 1.782
C5: C2 1.534, O6 1.213, C7 1.499
O6: C5 1.213
C7: C5 1.499, C8 1.517, H12 1.092, H13 1.094
C8: C7 1.517, O9 1.413, H14 1.087, H15 1.093
O9: C8 1.413, H16 0.961

Double bonds: O1=C2, C5=O6

Angles: O1–C2–C3 123°, O1–C2–C5 120°, C3–C2–C5 116°, C2–C3–Cl4 107°, C2–C5–O6 119°, C2–C5–C7 117°, O6–C5–C7 124°, C5–C7–C8 112°, C7–C8–O9 112°

16
O=C(CCl)C(=O)CCO
O -0.933 -1.965 1.060
C 0.074 -1.560 0.532
C 1.353 -2.357 0.469
Cl 2.539 -1.522 1.505
C 0.095 -0.185 -0.147
O 0.892 0.007 -1.041
C -0.927 0.815 0.302
C -0.761 2.155 -0.390
O -0.989 2.067 -1.782
H 1.757 -2.377 -0.538
H 1.188 -3.352 0.864
H -1.915 0.392 0.107
H -0.852 0.912 1.389
H -1.494 2.857 0.000
H 0.234 2.556 -0.183
H -0.261 1.556 -2.147